## Computed electron affinities of radicals (gas phase, 298.15 K, machine-learned potential, ±0.5 kcal/mol)

| radical | anion | electron affinity (kcal/mol) |
| --- | --- | --- |
| [CH2]S(=O)CPOc1ccccc1 | [CH2-]S(=O)CPOc1ccccc1 | 48.6 |
| CS(=O)[CH]POc1ccccc1 | CS(=O)[CH-]POc1ccccc1 | 61.1 |